Conformers of C=C[C@H](COC)S/C=C/C(C)=O, calculated (gas phase, atoms numbered as in the SMILES, hydrogens last, from a machine-learned potential, ±0.1 kcal/mol)

| conformer | shape | energy above the lowest (kcal/mol) |
| --- | --- | --- |
| 1 | C1-C2-C3-C4 -126°; C2-C3-C4-O5 -61°; C3-C4-O5-C6 -179°; C2-C3-S7-C8 -69°; C3-S7-C8-C9 -177° | 0.00 |
| 2 | C1-C2-C3-C4 9°; C2-C3-C4-O5 -66°; C3-C4-O5-C6 -172°; C2-C3-S7-C8 57°; C3-S7-C8-C9 174° | 0.12 |
| 3 | C1-C2-C3-C4 12°; C2-C3-C4-O5 170°; C3-C4-O5-C6 176°; C2-C3-S7-C8 59°; C3-S7-C8-C9 174° | 0.69 |
| 4 | C1-C2-C3-C4 10°; C2-C3-C4-O5 174°; C3-C4-O5-C6 177°; C2-C3-S7-C8 -155°; C3-S7-C8-C9 -175° | 0.94 |
| 5 | C1-C2-C3-C4 7°; C2-C3-C4-O5 56°; C3-C4-O5-C6 67°; C2-C3-S7-C8 59°; C3-S7-C8-C9 165° | 1.07 |